# Computed vibrations (gas phase, harmonic)

## S/C=C/Br, C2H3BrS

Harmonic vibrations (cm^-1): 171, 208, 249, 287, 734, 746, 785, 930, 972, 1223, 1298, 1619, 2703, 3195, 3216
Zero-point energy: 1.137 eV
Entropy at 298.15 K (vibrations below 60 cm^-1 counted as 60): 317.2 J/(mol K)
Rotational constants (GHz): 44.920, 1.016, 0.994

## O=C(CF)OC(=O)CCCl, C5H6ClFO3

Harmonic vibrations (cm^-1): 36, 57, 74, 103, 119, 127, 199, 270, 276, 371, 497, 525, 556, 655, 703, 778, 795, 834, 944, 1028, 1051, 1090, 1097, 1156, 1175, 1220, 1280, 1296, 1310, 1401, 1403, 1467, 1484, 1503, 1819, 1866, 3070, 3091, 3110, 3115, 3154, 3174
Zero-point energy: 3.055 eV
Entropy at 298.15 K (vibrations below 60 cm^-1 counted as 60): 437.9 J/(mol K)
Rotational constants (GHz): 2.825, 0.456, 0.430

## C#CCC/C(O)=C/CN, C7H11NO

Harmonic vibrations (cm^-1): 45, 51, 102, 166, 178, 262, 287, 333, 352, 380, 460, 525, 630, 638, 645, 678, 745, 838, 842, 849, 914, 931, 979, 1011, 1042, 1049, 1113, 1176, 1196, 1207, 1251, 1326, 1352, 1374, 1391, 1422, 1475, 1479, 1486, 1517, 1647, 1734, 2174, 3016, 3048, 3050, 3060, 3102, 3118, 3205, 3433, 3466, 3499, 3591
Zero-point energy: 4.639 eV
Entropy at 298.15 K (vibrations below 60 cm^-1 counted as 60): 410.8 J/(mol K)
Rotational constants (GHz): 2.463, 0.998, 0.868

## N#CCc1ccc(O)o1, C6H5NO2

Harmonic vibrations (cm^-1): 50, 86, 182, 223, 270, 318, 353, 457, 469, 613, 661, 684, 760, 771, 845, 914, 931, 984, 1008, 1029, 1177, 1208, 1256, 1288, 1314, 1352, 1441, 1461, 1651, 1703, 2300, 3060, 3120, 3261, 3289, 3834
Zero-point energy: 2.748 eV
Entropy at 298.15 K (vibrations below 60 cm^-1 counted as 60): 376.0 J/(mol K)
Rotational constants (GHz): 3.584, 1.055, 0.887